**Reaction energies, computed (gas phase, 298.15 K, ±0.04 eV)**

| reaction | reaction enthalpy (eV) | Gibbs energy of reaction (eV) |
| --- | --- | --- |
| COC(=O)c1ccc2ccc(N)nc2c1 + chlorine, ClCl → COC(=O)c1cc(Cl)c2ccc(N)nc2c1 + hydrogen chloride, Cl | -1.266 | -1.242 |
| COC(=O)c1ccc2ccc(N)nc2c1 + nitric acid, O[N+](=O)[O-] → COC(=O)c1ccc2ccc(N)nc2c1[N+](=O)[O-] + water, O | -0.969 | -0.901 |
| O=CCC=CC(=O)CCc1ccccc1 + water, O → O=CCC=CC(O)(O)CCc1ccccc1 | -0.128 | 0.382 |
| O=CCC=CC(=O)CCc1ccccc1 + nitric acid, O[N+](=O)[O-] → O=CCC=CC(=O)CCc1ccc([N+](=O)[O-])cc1 + water, O | -1.290 | -1.250 |
| COC1CCC(S(C)(=O)=O)C(C)C1 + chlorine, ClCl → COC1CCC(S(=O)(=O)CCl)C(C)C1 + hydrogen chloride, Cl | -0.937 | -0.906 |
| COC1CCC(S(C)(=O)=O)C(C)C1 + chlorine, ClCl → COC1CC(C)C(S(C)(=O)=O)CC1Cl + hydrogen chloride, Cl | -1.107 | -1.078 |
| O=[N+]([O-])c1ccnc(O)c1 + 3 hydrogen, [H][H] → Nc1ccnc(O)c1 + 2 water, O | -4.992 | -4.847 |
| O=[N+]([O-])c1ccnc(O)c1 + nitric acid, O[N+](=O)[O-] → O=[N+]([O-])c1cc(O)nc([N+](=O)[O-])c1 + water, O | -1.103 | -1.043 |
| CCOc1occc1C(=O)c1ccc2ccncc2c1 + nitric acid, O[N+](=O)[O-] → CCOc1occ([N+](=O)[O-])c1C(=O)c1ccc2ccncc2c1 + water, O | -1.021 | -0.931 |
| CCOc1occc1C(=O)c1ccc2ccncc2c1 + methane, C → ethane, CC + COc1occc1C(=O)c1ccc2ccncc2c1 | 0.283 | 0.238 |
| C=CCNS(=O)(=O)COC + bromine, BrBr → COCS(=O)(=O)NCC(Br)CBr | -1.226 | -0.694 |
| C=CCNS(=O)(=O)COC + water, O → COCS(=O)(=O)NCC(C)O | -0.613 | -0.117 |
| O=C(O)CSSCc1ccc([N+](=O)[O-])cc1 + chlorine, ClCl → O=C(O)CSSCc1ccc([N+](=O)[O-])cc1Cl + hydrogen chloride, Cl | -1.203 | -1.152 |
| O=C(O)CSSCc1ccc([N+](=O)[O-])cc1 + chlorine, ClCl → O=C(O)CSSC(Cl)c1ccc([N+](=O)[O-])cc1 + hydrogen chloride, Cl | -1.160 | -1.131 |
| NC(O)c1cccc(CCn2c(Cl)ccc2Cl)c1CCO + chlorine, ClCl → NC(O)c1cccc(CCn2c(Cl)cc(Cl)c2Cl)c1CCO + hydrogen chloride, Cl | -1.073 | -1.067 |
| NC(O)c1cccc(CCn2c(Cl)ccc2Cl)c1CCO + chlorine, ClCl → NC(O)(Cl)c1cccc(CCn2c(Cl)ccc2Cl)c1CCO + hydrogen chloride, Cl | -1.514 | -1.473 |